Calculated bonds broken and formed (isolated molecules, 298.15 K, bond dissociation enthalpies in kcal/mol, from a machine-learned potential, ±0.6 kcal/mol)

O=C(Cc1ccc([N+](=O)[O-])cc1)N=CC(F)F + ClCl -> Cl + O=C(Cc1ccc([N+](=O)[O-])c(Cl)c1)N=CC(F)F
Broken: H-C in O=C(Cc1ccc([N+](=O)[O-])cc1)N=CC(F)F 115.7, Cl-Cl in ClCl 57.8
Formed: H-Cl in Cl 103.0, C-Cl in O=C(Cc1ccc([N+](=O)[O-])c(Cl)c1)N=CC(F)F 92.3
ΔH = 173.5 - 195.3 = -21.8 kcal/mol

CCc1ccnc(OC)c1 + C -> CCC + COc1ccccn1
Broken: C-C in CCc1ccnc(OC)c1 102.6, C-H in C 104.7
Formed: C-C in CCC 89.0, C-H in COc1ccccn1 112.3
ΔH = 207.3 - 201.3 = 6.0 kcal/mol